## Bonds broken and formed, calculated (gas phase, 298.15 K, bond dissociation enthalpies in kJ/mol, machine-learned potential, ±2 kJ/mol)

CCNc1cccc(C=O)c1 + ammonia, N -> methylamine, CN + CNc1cccc(C=O)c1: ΔH 53.7 kJ/mol
  broken: C-C in CCNc1cccc(C=O)c1 341.8, N-H in ammonia, N 448.6
  formed: C-N in methylamine, CN 352.4, C-H in CNc1cccc(C=O)c1 384.3

CCNc1cccc(NC(C)=O)c1 + chloromethane, CCl -> CCCNc1cccc(NC(C)=O)c1 + hydrogen chloride, Cl: ΔH -30.6 kJ/mol
  broken: C-H in CCNc1cccc(NC(C)=O)c1 426.5, C-Cl in chloromethane, CCl 349.7
  formed: C-C in CCCNc1cccc(NC(C)=O)c1 375.7, H-Cl in hydrogen chloride, Cl 431.1

CCNc1cccc(S(C)(=O)=O)c1 + hydrogen bromide, Br -> CS(=O)(=O)c1cccc(NCBr)c1 + methane, C: ΔH -4.2 kJ/mol
  broken: C-C in CCNc1cccc(S(C)(=O)=O)c1 342.3, Br-H in hydrogen bromide, Br 364.7
  formed: C-Br in CS(=O)(=O)c1cccc(NCBr)c1 273.2, C-H in methane, C 438.0

CCc1cccc(NC)c1 + hydrogen peroxide, OO -> ethanol, CCO + CNc1cccc(O)c1: ΔH -223.5 kJ/mol
  broken: C-C in CCc1cccc(NC)c1 425.7, O-O in hydrogen peroxide, OO 209.5
  formed: C-O in ethanol, CCO 392.7, C-O in CNc1cccc(O)c1 466.0

CCc1cccc(NCC(=O)O)c1 + hydrogen chloride, Cl -> O=C(O)Cl + CCc1cccc(NC)c1: ΔH 47.3 kJ/mol
  broken: C-C in CCc1cccc(NCC(=O)O)c1 350.2, Cl-H in hydrogen chloride, Cl 431.1
  formed: C-Cl in O=C(O)Cl 352.0, C-H in CCc1cccc(NC)c1 382.0